Computed conformers of C#CCCC(=O)C[C@H](O)CC#N (gas phase, atoms numbered as in the SMILES, hydrogens last, from a machine-learned potential, ±0.004 eV)

{"conformer": "1", "shape": "C2-C3-C4-C5 -61°; C3-C4-C5-O6 -81°; C4-C5-C7-C8 -156°; C5-C7-C8-O9 -67°; C7-C8-O9-H21 59°; hydrogen bond O9-H···O6 2.07 Å", "energy_above_the_lowest_ev": 0.000}
{"conformer": "2", "shape": "C2-C3-C4-C5 179°; C3-C4-C5-O6 4°; C4-C5-C7-C8 -171°; C5-C7-C8-O9 -62°; C7-C8-O9-H21 62°; hydrogen bond O9-H···O6 2.06 Å", "energy_above_the_lowest_ev": 0.013}
{"conformer": "3", "shape": "C2-C3-C4-C5 65°; C3-C4-C5-O6 58°; C4-C5-C7-C8 -174°; C5-C7-C8-O9 -61°; C7-C8-O9-H21 61°; hydrogen bond O9-H···O6 2.06 Å", "energy_above_the_lowest_ev": 0.037}
{"conformer": "4", "shape": "C2-C3-C4-C5 -60°; C3-C4-C5-O6 106°; C4-C5-C7-C8 146°; C5-C7-C8-O9 62°; C7-C8-O9-H21 -48°; hydrogen bond O9-H···O6 1.98 Å", "energy_above_the_lowest_ev": 0.056}
{"conformer": "5", "shape": "C2-C3-C4-C5 57°; C3-C4-C5-O6 -141°; C4-C5-C7-C8 177°; C5-C7-C8-O9 -59°; C7-C8-O9-H21 63°; hydrogen bond O9-H···O6 2.08 Å", "energy_above_the_lowest_ev": 0.088}